## Electron affinities of radicals, calculated (isolated molecules, 298.15 K, ±2 kJ/mol)

radical	anion	electron affinity (kJ/mol)
[CH2]S(=O)N1CC1C(=C)C	C=C(C)C1CN1S([CH2-])=O	185.0